Conformers, computed (gas phase, atoms numbered as in the SMILES, hydrogens last, machine-learned potential, ±0.004 eV)

CC(=O)NCOC(=O)n1nccn1:

{"conformer": "1", "shape": "C1-C2-N4-C5 177°; C2-N4-C5-O6 -92°; N4-C5-O6-C7 -67°; C5-O6-C7-O8 1°; O6-C7-N9-N10 -178°", "relative_energy_ev": 0.000}
{"conformer": "2", "shape": "C1-C2-N4-C5 177°; C2-N4-C5-O6 -92°; N4-C5-O6-C7 -68°; C5-O6-C7-O8 1°; O6-C7-N9-N10 1°", "relative_energy_ev": 0.001}
{"conformer": "3", "shape": "C1-C2-N4-C5 173°; C2-N4-C5-O6 -87°; N4-C5-O6-C7 179°; C5-O6-C7-O8 1°; O6-C7-N9-N10 -2°", "relative_energy_ev": 0.106}
{"conformer": "4", "shape": "C1-C2-N4-C5 -13°; C2-N4-C5-O6 -76°; N4-C5-O6-C7 -180°; C5-O6-C7-O8 0°; O6-C7-N9-N10 1°", "relative_energy_ev": 0.155}

CC(=O)CC[P@H]c1cccs1:

{"conformer": "1", "shape": "C1-C2-C4-C5 -166°; C2-C4-C5-P6 70°; C4-C5-P6-C7 44°; C5-P6-C7-C8 90°", "relative_energy_ev": 0.000}
{"conformer": "2", "shape": "C1-C2-C4-C5 -179°; C2-C4-C5-P6 -179°; C4-C5-P6-C7 -69°; C5-P6-C7-C8 122°", "relative_energy_ev": 0.009}
{"conformer": "3", "shape": "C1-C2-C4-C5 -178°; C2-C4-C5-P6 -180°; C4-C5-P6-C7 49°; C5-P6-C7-C8 92°", "relative_energy_ev": 0.029}
{"conformer": "4", "shape": "C1-C2-C4-C5 -89°; C2-C4-C5-P6 177°; C4-C5-P6-C7 -71°; C5-P6-C7-C8 121°", "relative_energy_ev": 0.054}
{"conformer": "5", "shape": "C1-C2-C4-C5 -179°; C2-C4-C5-P6 -177°; C4-C5-P6-C7 -71°; C5-P6-C7-C8 -68°", "relative_energy_ev": 0.059}

C[C@H]1CCC[C@@H]([N+](=O)[O-])C1:

{"conformer": "1", "shape": "C5-C6-N7-O8 61°; C1 on C2 equatorial; N7 on C6 equatorial", "relative_energy_ev": 0.000}
{"conformer": "2", "shape": "C5-C6-N7-O8 -4°; C1 on C2 axial; N7 on C6 axial", "relative_energy_ev": 0.122}
{"conformer": "3", "shape": "C5-C6-N7-O8 -126°", "relative_energy_ev": 0.258}

CC/C(=N/C)C1CC1:

{"conformer": "1", "shape": "C1-C2-C3-N4 -95°; C2-C3-C6-C7 -7°", "relative_energy_ev": 0.000}
{"conformer": "2", "shape": "C1-C2-C3-N4 116°; C2-C3-C6-C7 -101°", "relative_energy_ev": 0.044}
{"conformer": "3", "shape": "C1-C2-C3-N4 -100°; C2-C3-C6-C7 -78°", "relative_energy_ev": 0.046}

CC/C(=N\C)C1CC1:

{"conformer": "1", "shape": "C1-C2-C3-N4 -101°; C2-C3-C6-C7 153°", "relative_energy_ev": 0.000}
{"conformer": "2", "shape": "C1-C2-C3-N4 94°; C2-C3-C6-C7 -152°", "relative_energy_ev": 0.004}
{"conformer": "3", "shape": "C1-C2-C3-N4 86°; C2-C3-C6-C7 -50°", "relative_energy_ev": 0.050}
{"conformer": "4", "shape": "C1-C2-C3-N4 179°; C2-C3-C6-C7 155°", "relative_energy_ev": 0.059}

CS[C@H]1NC[C@H](C(F)F)C[C@H]1Cl:

{"conformer": "1", "shape": "C1-S2-C3-N4 69°; C5-C6-C7-F8 -64°; S2 on C3 equatorial; C7 on C6 equatorial; Cl12 on C11 axial", "relative_energy_ev": 0.000}
{"conformer": "2", "shape": "C1-S2-C3-N4 -168°; C5-C6-C7-F8 -64°; S2 on C3 equatorial; C7 on C6 equatorial; Cl12 on C11 axial", "relative_energy_ev": 0.093}
{"conformer": "3", "shape": "C1-S2-C3-N4 -50°; C5-C6-C7-F8 -64°; S2 on C3 equatorial; C7 on C6 equatorial; Cl12 on C11 axial", "relative_energy_ev": 0.099}
{"conformer": "4", "shape": "C1-S2-C3-N4 -37°; C5-C6-C7-F8 -63°; S2 on C3 equatorial; C7 on C6 equatorial; Cl12 on C11 axial", "relative_energy_ev": 0.132}
{"conformer": "5", "shape": "C1-S2-C3-N4 72°; C5-C6-C7-F8 -176°", "relative_energy_ev": 0.236}